**Calculated geometry (isolated molecules, Å, at the energy minimum)**

**CCC1CCN(SC)CC1, C8H17NS**

Rotational constants (GHz): 3.000, 0.525, 0.494

27
C8H17NS
H 1.439 -0.956 3.215
H 0.473 -0.308 4.532
H -0.871 -0.713 1.060
S 0.501 0.530 -3.369
H -1.607 -0.669 -3.575
H -0.233 -1.474 3.416
C 1.140 -0.270 0.487
C -0.183 0.141 1.126
H -0.145 2.175 0.436
C -0.783 1.294 0.327
H -1.770 1.550 0.718
N 0.406 0.585 -1.686
H -0.223 -1.792 -3.461
H 1.862 0.542 0.606
C -0.901 0.956 -1.151
H -1.264 1.811 -1.719
C -0.572 -0.842 -3.861
H -0.511 -0.877 -4.948
H -1.623 0.134 -1.278
H -0.996 0.888 2.959
H 1.550 -1.154 0.978
C 0.975 -0.569 -0.995
H 0.665 1.360 2.668
H 0.329 -1.453 -1.115
C -0.032 0.521 2.596
H 1.935 -0.792 -1.457
C 0.440 -0.619 3.489

**COc1nnccc1C(=O)O[C@H](/C=N/O)/N=C\c1ccns1, C12H11N5O4S**

Rotational constants (GHz): 0.439, 0.135, 0.112

33
C12H11N5O4S
H -2.016 -1.764 -3.846
C 0.903 3.189 1.672
C -0.486 1.007 0.250
H -1.830 -3.439 -3.247
O -0.293 -0.259 -0.398
C 0.939 2.886 0.237
C -0.050 2.991 2.649
H 1.586 3.536 -0.347
H -0.159 3.474 4.808
O 1.653 -0.424 0.712
H -2.292 1.436 -0.995
H -4.405 1.989 1.500
N 1.512 -4.679 -1.873
C 2.046 -2.994 -0.267
H -0.607 -2.754 -4.327
N 0.352 1.967 -0.424
H -0.269 0.891 1.310
C -1.921 1.352 0.022
N 0.553 -3.897 -2.369
C -1.312 -2.527 -3.532
H -1.021 2.549 2.490
C 1.048 -2.183 -0.753
C 2.243 -4.241 -0.860
H 3.008 -4.920 -0.512
H 2.651 -2.655 0.561
S 2.235 3.993 2.390
N -2.656 1.552 1.040
C 0.402 3.503 3.885
N 1.602 4.058 3.897
O -0.637 -1.957 -2.406
C 0.319 -2.699 -1.850
O -3.954 1.885 0.659
C 0.856 -0.867 -0.076